Conformers (computed, gas phase, atoms numbered as in the SMILES, hydrogens last, ±0.1 kcal/mol):

O=C(CCC(=O)OC(F)(F)F)OC(F)(F)F:

| conformer | shape | relative energy (kcal/mol) |
| --- | --- | --- |
| 1 | O1-C2-C3-C4 10°; C2-C3-C4-C5 68°; C3-C4-C5-O6 10°; C4-C5-O7-C8 -178°; C5-O7-C8-F9 61° | 0.00 |
| 2 | O1-C2-C3-C4 0°; C2-C3-C4-C5 -180°; C3-C4-C5-O6 0°; C4-C5-O7-C8 180°; C5-O7-C8-F9 61° | 0.74 |
| 3 | O1-C2-C3-C4 -2°; C2-C3-C4-C5 58°; C3-C4-C5-O6 -152°; C4-C5-O7-C8 180°; C5-O7-C8-F9 60° | 1.54 |
| 4 | O1-C2-C3-C4 154°; C2-C3-C4-C5 -59°; C3-C4-C5-O6 -1°; C4-C5-O7-C8 -179°; C5-O7-C8-F9 180° | 1.54 |
| 5 | O1-C2-C3-C4 -118°; C2-C3-C4-C5 180°; C3-C4-C5-O6 1°; C4-C5-O7-C8 -180°; C5-O7-C8-F9 180° | 2.12 |

COC(=O)[C@H]1[C@H](F)C[C@H]1C(F)(F)F:

| conformer | shape | relative energy (kcal/mol) |
| --- | --- | --- |
| 1 | C1-O2-C3-O4 -4°; O2-C3-C5-C6 173°; C8-C9-C10-F11 46° | 0.00 |
| 2 | C1-O2-C3-O4 1°; O2-C3-C5-C6 7°; C8-C9-C10-F11 55° | 1.13 |
| 3 | C1-O2-C3-O4 -4°; O2-C3-C5-C6 174°; C8-C9-C10-F11 175° | 1.26 |
| 4 | C1-O2-C3-O4 4°; O2-C3-C5-C6 -15°; C8-C9-C10-F11 174° | 2.72 |

COC(=O)[C@H]1[C@@H](C(F)(F)F)C[C@H]1F:

| conformer | shape | relative energy (kcal/mol) |
| --- | --- | --- |
| 1 | C1-O2-C3-O4 -1°; O2-C3-C5-C6 153°; C5-C6-C7-F8 -35° | 0.00 |
| 2 | C1-O2-C3-O4 1°; O2-C3-C5-C6 121°; C5-C6-C7-F8 65° | 0.03 |
| 3 | C1-O2-C3-O4 -3°; O2-C3-C5-C6 -69°; C5-C6-C7-F8 -64° | 0.32 |
| 4 | C1-O2-C3-O4 -2°; O2-C3-C5-C6 -166°; C5-C6-C7-F8 -80° | 1.90 |
| 5 | C1-O2-C3-O4 3°; O2-C3-C5-C6 35°; C5-C6-C7-F8 155° | 2.33 |

COC(=O)[C@H]1[C@@H](F)C[C@@H]1C(F)(F)F:

| conformer | shape | relative energy (kcal/mol) |
| --- | --- | --- |
| 1 | C1-O2-C3-O4 3°; O2-C3-C5-C6 95°; C8-C9-C10-F11 -49° | 0.00 |
| 2 | C1-O2-C3-O4 2°; O2-C3-C5-C6 73°; C8-C9-C10-F11 -52° | 1.03 |
| 3 | C1-O2-C3-O4 -2°; O2-C3-C5-C6 -72°; C8-C9-C10-F11 -50° | 1.62 |
| 4 | C1-O2-C3-O4 -1°; O2-C3-C5-C6 -103°; C8-C9-C10-F11 68° | 1.96 |

COC(=O)[C@@H]1[C@@H](C(F)(F)F)C[C@H]1F:

| conformer | shape | relative energy (kcal/mol) |
| --- | --- | --- |
| 1 | C1-O2-C3-O4 0°; O2-C3-C5-C6 -132°; C5-C6-C7-F8 173° | 0.00 |
| 2 | C1-O2-C3-O4 180°; O2-C3-C5-C6 -169°; C5-C6-C7-F8 -67° | 7.09 |

CN(C)c1cccc(C(=O)OCCO)c1:

| conformer | shape | relative energy (kcal/mol) |
| --- | --- | --- |
| 1 | C1-N2-C4-C5 -163°; C7-C8-C9-O10 -177°; C8-C9-O11-C12 -175°; C9-O11-C12-C13 -72°; O11-C12-C13-O14 94°; hydrogen bond O14-H···O10 1.90 Å | 0.00 |
| 2 | C1-N2-C4-C5 18°; C7-C8-C9-O10 179°; C8-C9-O11-C12 179°; C9-O11-C12-C13 177°; O11-C12-C13-O14 -64° | 0.46 |
| 3 | C1-N2-C4-C5 163°; C7-C8-C9-O10 -2°; C8-C9-O11-C12 -179°; C9-O11-C12-C13 177°; O11-C12-C13-O14 -63° | 0.86 |
| 4 | C1-N2-C4-C5 -138°; C7-C8-C9-O10 3°; C8-C9-O11-C12 -176°; C9-O11-C12-C13 -72°; O11-C12-C13-O14 95°; hydrogen bond O14-H···O10 1.91 Å | 0.89 |
| 5 | C1-N2-C4-C5 17°; C7-C8-C9-O10 -4°; C8-C9-O11-C12 -179°; C9-O11-C12-C13 86°; O11-C12-C13-O14 61° | 0.95 |